# Vibrations (computed, gas phase, harmonic)

## C[Si](C)(C)[C@H]1CN(/C=C\c2cnco2)C[C@@H]1Cl, C12H19ClN2OSi

Harmonic vibrations (cm^-1): 24, 30, 40, 50, 87, 114, 119, 149, 152, 166, 177, 179, 189, 207, 212, 222, 243, 261, 274, 305, 346, 386, 494, 595, 606, 638, 653, 673, 680, 683, 684, 704, 707, 729, 758, 772, 792, 816, 835, 847, 861, 867, 876, 883, 935, 942, 954, 968, 988, 1019, 1041, 1087, 1118, 1148, 1164, 1171, 1197, 1218, 1228, 1236, 1248, 1266, 1290, 1291, 1296, 1299, 1318, 1333, 1340, 1377, 1402, 1456, 1460, 1461, 1468, 1469, 1472, 1477, 1506, 1532, 1546, 1620, 1689, 2999, 3025, 3026, 3028, 3028, 3053, 3062, 3093, 3107, 3109, 3110, 3111, 3112, 3113, 3130, 3153, 3203, 3270, 3283
Zero-point energy: 8.005 eV
Entropy at 298.15 K (vibrations below 60 cm^-1 counted as 60): 592.8 J/(mol K)
Rotational constants (GHz): 0.558, 0.233, 0.201

## C[Si](C)(C)[C@H]1CN[C@@H](Oc2cccnn2)C1, C11H19N3OSi

Harmonic vibrations (cm^-1): 23, 37, 52, 63, 111, 134, 144, 145, 161, 168, 185, 201, 203, 214, 248, 304, 317, 346, 373, 387, 516, 541, 562, 623, 633, 659, 677, 699, 701, 710, 750, 755, 764, 767, 805, 829, 858, 863, 872, 879, 897, 938, 950, 951, 995, 1003, 1006, 1024, 1039, 1056, 1090, 1117, 1154, 1172, 1181, 1225, 1240, 1262, 1277, 1288, 1288, 1295, 1320, 1325, 1333, 1374, 1398, 1427, 1454, 1456, 1457, 1460, 1469, 1471, 1476, 1480, 1497, 1529, 1596, 1639, 2969, 3025, 3025, 3027, 3040, 3068, 3094, 3106, 3107, 3108, 3108, 3110, 3115, 3118, 3131, 3194, 3206, 3219, 3572
Zero-point energy: 7.949 eV
Entropy at 298.15 K (vibrations below 60 cm^-1 counted as 60): 559.5 J/(mol K)
Rotational constants (GHz): 1.034, 0.251, 0.232